Computed positions (Å), relaxed molecules. Atoms in no particular order

26
C12H8F5N
F -3.642 -2.963 -2.407
C 0.191 -1.644 -0.717
C -2.430 -0.802 -0.340
F -4.402 -2.724 -0.409
C -0.053 -0.345 -0.256
H 2.781 -0.173 -1.122
H 1.209 -1.983 -0.840
C -1.377 0.064 -0.080
C 2.369 0.531 -0.420
F 1.739 3.275 3.047
H 3.333 3.759 1.943
C -2.170 -2.088 -0.793
H -0.657 -3.511 -1.336
C 2.291 3.476 1.816
F -2.988 -4.291 -0.849
H -1.597 1.073 0.244
C -3.302 -3.017 -1.111
F 1.622 4.541 1.284
H 0.130 1.834 1.430
C 1.064 0.548 0.033
H -3.449 -0.477 -0.192
C -0.857 -2.507 -0.990
C 2.137 2.271 0.978
N 0.938 1.622 0.874
H 4.073 1.909 0.034
C 3.046 1.621 0.178

Bonds of each atom but hydrogen, with their lengths:
F1: C17 1.341
C2: C5 1.400, H7 1.080, C22 1.385
C3: C8 1.388, C12 1.388, H21 1.080
F4: C17 1.337
C5: C2 1.400, C8 1.397, C20 1.459
C8: C3 1.388, C5 1.397, H16 1.082
C9: H6 1.076, C20 1.381, C26 1.416
F10: C14 1.364
C12: C3 1.388, C17 1.499, C22 1.392
C14: F10 1.364, H11 1.087, F18 1.366, C23 1.476
F15: C17 1.338
C17: F1 1.341, F4 1.337, C12 1.499, F15 1.338
F18: C14 1.366
C20: C5 1.459, C9 1.381, N24 1.370
C22: C2 1.385, C12 1.392, H13 1.081
C23: C14 1.476, N24 1.367, C26 1.374
N24: H19 1.003, C20 1.370, C23 1.367
C26: C9 1.416, C23 1.374, H25 1.076

Aromatic bonds: C2:C5, C2:C22, C3:C8, C3:C12, C5:C8, C9:C20, C9:C26, C12:C22, C20:N24, C23:N24, C23:C26

SMILES: FC(F)c1ccc(-c2ccc(C(F)(F)F)cc2)[nH]1

Atoms in the order of the SMILES: F10, C14, F18, C23, C26, C9, C20, C5, C2, C22, C12, C17, F4, F15, F1, C3, C8, N24

20
C8H10O2
C -1.841 -1.453 0.377
H 2.034 1.046 -1.709
H -3.239 0.110 0.252
H -0.497 -2.711 1.432
H -0.110 -2.514 -0.258
C 1.265 -0.136 -0.111
C 1.992 -1.011 0.508
O 0.597 3.143 -1.587
H -2.585 -2.202 0.131
H 0.283 3.955 -1.170
C 1.106 0.886 -1.163
H 0.358 0.564 -1.893
C -2.214 -0.174 0.441
C -0.453 -1.969 0.629
H 2.932 -1.514 0.640
H 0.365 -0.382 1.905
H -1.518 0.614 0.697
O 0.327 2.438 0.524
C 0.637 2.209 -0.614
C 0.560 -0.902 0.970

Bonds of each atom but hydrogen, with their lengths:
C1: H9 1.084, C13 1.334, C14 1.502
C6: C7 1.295, C11 1.475, C20 1.501
C7: C6 1.295, H15 1.074, C20 1.509
O8: H10 0.965, C19 1.349
C11: H2 1.089, C6 1.475, H12 1.094, C19 1.507
C13: C1 1.334, H3 1.080, H17 1.082
C14: C1 1.502, H4 1.094, H5 1.096, C20 1.510
O18: C19 1.201
C19: O8 1.349, C11 1.507, O18 1.201
C20: C6 1.501, C7 1.509, C14 1.510, H16 1.087

Double bonds: C1=C13, C6=C7, O18=C19

SMILES: C=CC[C@H]1C=C1CC(=O)O

Atoms in the order of the SMILES: C13, C1, C14, C20, C7, C6, C11, C19, O18, O8